## Computed isomers (isolated molecules, 298.15 K)

### C16H18N4O2 (±4 kJ/mol)

isomer: ΔH relative to the lowest isomer listed (kJ/mol)
- C[C@@H](c1nccnn1)[C@@H]1CC[C@H](C(=O)Oc2ccncc2)C1: 131.2
- O=C(O[C@@H]1CN[C@H]2CCCC[C@H]21)c1cccc2nncnc12: 120.0
- O=C(O[C@@H]1CCN1)c1ccncc1CCCc1ccncn1: 119.2
- O=C(Nc1n[nH]cc1/C=C/c1ccccn1)[C@@H]1CCCOC1: 108.9
- O=C(O[C@H]1CC[C@H](Nc2cncnn2)CC1)c1ccccc1: 83.1
- O=C(c1cccc2ncncc12)[C@@H]1NC[C@H]2CCCN[C@H]2O1: 78.2
- O=C(N[C@@H](CO)c1cccnc1)[C@@H]1CCc2ncncc2C1: 0.0

### C12H16N2O2S (±1.1 kJ/mol)

- CC(=O)CC[C@@H]1C[C@H](Sc2ccncn2)CO1: 1.8
- CC(=O)CC[C@@H]1C[C@@H](Sc2ccncn2)CO1: 0.0